Reaction enthalpies from bond strengths (calculated, gas phase, 298.15 K, bond dissociation enthalpies in kcal/mol, ±0.5 kcal/mol)

COC(=O)[SiH2]C + Cl → C[SiH2]Cl + COC=O; broken Si-C in COC(=O)[SiH2]C 85.0, Cl-H in Cl 103.0; formed Si-Cl in C[SiH2]Cl 112.9, C-H in COC=O 99.4; ΔH 188.0 - 212.3 = -24.3 kcal/mol

Nc1nc(C2CC2)cs1 + Br → NBr + c1nc(C2CC2)cs1; broken N-C in Nc1nc(C2CC2)cs1 103.6, Br-H in Br 87.2; formed N-Br in NBr 52.1, C-H in c1nc(C2CC2)cs1 109.5; ΔH 190.8 - 161.6 = 29.2 kcal/mol

C=NCCOC + CCl → C + COCCN=CCl; broken H-C in C=NCCOC 97.6, C-Cl in CCl 83.6; formed H-C in C 104.7, C-Cl in COCCN=CCl 87.0; ΔH 181.2 - 191.7 = -10.5 kcal/mol